Bond lengths and angles, computed (isolated molecules, atoms numbered as in the SMILES, hydrogens last):

O=C(/C=C/[C@@H](O)c1ccccc1)B(O)O

| bond | length (Å) |
| --- | --- |
| O1=C2 | 1.233 |
| C2-C3 | 1.467 |
| C3=C4 | 1.339 |
| C4-C5 | 1.496 |
| C5-O6 | 1.417 |
| C5-C7 | 1.515 |
| C7:C8 | 1.396 |
| C8:C9 | 1.388 |
| C9:C10 | 1.393 |
| C10:C11 | 1.389 |
| C11:C12 | 1.393 |
| C2-B13 | 1.615 |
| B13-O14 | 1.357 |
| B13-O15 | 1.350 |
| C12:C7 | 1.391 |

| angle | value (degrees) |
| --- | --- |
| O1-C2-C3 | 119.5 |
| O1-C2-B13 | 114.0 |
| C3-C2-B13 | 126.5 |
| C2-C3-C4 | 122.8 |
| C3-C4-C5 | 124.2 |
| C4-C5-O6 | 108.7 |
| C4-C5-C7 | 110.2 |
| O6-C5-C7 | 112.0 |
| C5-C7-C8 | 119.7 |
| C5-C7-C12 | 120.8 |
| C8-C7-C12 | 119.5 |
| C7-C8-C9 | 120.2 |
| C8-C9-C10 | 120.1 |
| C9-C10-C11 | 119.9 |

O=C(/C=C\[C@@H](O)c1ccccc1)B(O)O

| bond | length (Å) |
| --- | --- |
| O1=C2 | 1.233 |
| C2-C3 | 1.472 |
| C3=C4 | 1.342 |
| C4-C5 | 1.497 |
| C5-O6 | 1.426 |
| C5-C7 | 1.516 |
| C7:C8 | 1.396 |
| C8:C9 | 1.389 |
| C9:C10 | 1.392 |
| C10:C11 | 1.390 |
| C11:C12 | 1.391 |
| C2-B13 | 1.607 |
| B13-O14 | 1.353 |
| B13-O15 | 1.350 |
| C12:C7 | 1.393 |

| angle | value (degrees) |
| --- | --- |
| O1-C2-C3 | 123.3 |
| O1-C2-B13 | 116.1 |
| C3-C2-B13 | 120.6 |
| C2-C3-C4 | 125.9 |
| C3-C4-C5 | 127.9 |
| C4-C5-O6 | 105.0 |
| C4-C5-C7 | 109.8 |
| O6-C5-C7 | 111.7 |
| C5-C7-C8 | 120.0 |
| C5-C7-C12 | 120.5 |
| C8-C7-C12 | 119.5 |
| C7-C8-C9 | 120.2 |
| C8-C9-C10 | 120.1 |
| C9-C10-C11 | 119.8 |

O=C(/C=C/[C@@H](O)c1ccccc1)CF

| bond | length (Å) |
| --- | --- |
| O1=C2 | 1.215 |
| C2-C3 | 1.478 |
| C3=C4 | 1.336 |
| C4-C5 | 1.494 |
| C5-O6 | 1.417 |
| C5-C7 | 1.515 |
| C7:C8 | 1.396 |
| C8:C9 | 1.388 |
| C9:C10 | 1.393 |
| C10:C11 | 1.389 |
| C11:C12 | 1.393 |
| C2-C13 | 1.517 |
| C13-F14 | 1.381 |
| C12:C7 | 1.391 |

| angle | value (degrees) |
| --- | --- |
| O1-C2-C3 | 124.0 |
| O1-C2-C13 | 117.4 |
| C3-C2-C13 | 118.6 |
| C2-C3-C4 | 119.4 |
| C3-C4-C5 | 124.7 |
| C4-C5-O6 | 108.6 |
| C4-C5-C7 | 110.4 |
| O6-C5-C7 | 111.9 |
| C5-C7-C8 | 119.7 |
| C5-C7-C12 | 120.8 |
| C8-C7-C12 | 119.5 |
| C7-C8-C9 | 120.2 |
| C8-C9-C10 | 120.1 |
| C9-C10-C11 | 119.9 |

O=C(/C=C\[C@@H](O)c1ccccc1)CF

| bond | length (Å) |
| --- | --- |
| O1=C2 | 1.221 |
| C2-C3 | 1.469 |
| C3=C4 | 1.343 |
| C4-C5 | 1.517 |
| C5-O6 | 1.413 |
| C5-C7 | 1.507 |
| C7:C8 | 1.394 |
| C8:C9 | 1.389 |
| C9:C10 | 1.391 |
| C10:C11 | 1.390 |
| C11:C12 | 1.392 |
| C2-C13 | 1.515 |
| C13-F14 | 1.379 |
| C12:C7 | 1.391 |

| angle | value (degrees) |
| --- | --- |
| O1-C2-C3 | 124.4 |
| O1-C2-C13 | 116.8 |
| C3-C2-C13 | 118.8 |
| C2-C3-C4 | 123.6 |
| C3-C4-C5 | 125.8 |
| C4-C5-O6 | 110.8 |
| C4-C5-C7 | 110.5 |
| O6-C5-C7 | 109.5 |
| C5-C7-C8 | 119.2 |
| C5-C7-C12 | 121.4 |
| C8-C7-C12 | 119.4 |
| C7-C8-C9 | 120.5 |
| C8-C9-C10 | 119.9 |
| C9-C10-C11 | 119.7 |

O=C(/C=C\[C@@H](O)c1ccccc1)CO

| bond | length (Å) |
| --- | --- |
| O1=C2 | 1.223 |
| C2-C3 | 1.470 |
| C3=C4 | 1.341 |
| C4-C5 | 1.517 |
| C5-O6 | 1.414 |
| C5-C7 | 1.507 |
| C7:C8 | 1.391 |
| C8:C9 | 1.393 |
| C9:C10 | 1.390 |
| C10:C11 | 1.392 |
| C11:C12 | 1.389 |
| C2-C13 | 1.510 |
| C13-O14 | 1.395 |
| C12:C7 | 1.394 |

| angle | value (degrees) |
| --- | --- |
| O1-C2-C3 | 123.9 |
| O1-C2-C13 | 119.1 |
| C3-C2-C13 | 117.1 |
| C2-C3-C4 | 124.0 |
| C3-C4-C5 | 125.2 |
| C4-C5-O6 | 110.5 |
| C4-C5-C7 | 110.6 |
| O6-C5-C7 | 109.6 |
| C5-C7-C8 | 121.6 |
| C5-C7-C12 | 118.9 |
| C8-C7-C12 | 119.4 |
| C7-C8-C9 | 120.0 |
| C8-C9-C10 | 120.4 |
| C9-C10-C11 | 119.7 |

O=C(/C=C\[C@@H](O)c1ccccc1)c1ccco1

| bond | length (Å) |
| --- | --- |
| O1=C2 | 1.227 |
| C2-C3 | 1.475 |
| C3=C4 | 1.341 |
| C4-C5 | 1.516 |
| C5-O6 | 1.414 |
| C5-C7 | 1.508 |
| C7:C8 | 1.395 |
| C8:C9 | 1.389 |
| C9:C10 | 1.392 |
| C10:C11 | 1.389 |
| C11:C12 | 1.393 |
| C2-C13 | 1.463 |
| C13:C14 | 1.364 |
| C14:C15 | 1.422 |
| C15:C16 | 1.360 |
| C16:O17 | 1.351 |
| C12:C7 | 1.390 |
| O17:C13 | 1.366 |

| angle | value (degrees) |
| --- | --- |
| O1-C2-C3 | 123.4 |
| O1-C2-C13 | 119.1 |
| C3-C2-C13 | 117.5 |
| C2-C3-C4 | 123.4 |
| C3-C4-C5 | 125.5 |
| C4-C5-O6 | 110.6 |
| C4-C5-C7 | 110.6 |
| O6-C5-C7 | 109.7 |
| C5-C7-C8 | 118.9 |
| C5-C7-C12 | 121.7 |
| C8-C7-C12 | 119.4 |
| C7-C8-C9 | 120.6 |
| C8-C9-C10 | 119.9 |
| C9-C10-C11 | 119.7 |